Computed electron affinities of radicals (gas phase, 298.15 K, ±0.4 kcal/mol)

| radical | anion | electron affinity (kcal/mol) |
| --- | --- | --- |
| C=C(C)CCC[NH] | C=C(C)CCC[NH-] | 18.9 |
| C=C(C)CC[NH] | C=C(C)CC[NH-] | 20.2 |
| C=CC[CH]C#N | C=CC[CH-]C#N | 35.1 |
| C=CC[CH]C=O | C=CC[CH-]C=O | 43.3 |
| C=CCC[CH]C(=O)OC | C=CCC[CH-]C(=O)OC | 38.7 |